Geometry (computed, gas phase, Å, at the energy minimum)

Cn1ccc(C[C@@H]2C[C@H]2/C=N\O)n1, C9H13N3O:

Rotational constants (GHz): 1.450, 0.436, 0.353

26
C9H13N3O
C -1.6653 -4.0103 -0.5221
N -0.9845 -2.7417 -0.4440
C 0.3105 -2.5087 -0.1427
C 0.5073 -1.1477 -0.2296
C -0.7530 -0.6343 -0.6013
C -1.1495 0.7890 -0.8343
C -0.6714 1.6974 0.2684
C -0.3994 3.1400 0.0075
C 0.7602 2.1904 0.2128
C 1.5137 2.2590 1.4677
N 2.6969 1.8327 1.6907
O 3.2530 1.2493 0.5322
N -1.6526 -1.6100 -0.7276
H -1.9026 -4.2509 -1.5561
H -1.0166 -4.7783 -0.1104
H -2.5850 -3.9634 0.0541
H 0.9778 -3.3138 0.1109
H 1.4188 -0.6068 -0.0416
H -0.7353 1.1436 -1.7822
H -2.2354 0.8311 -0.9232
H -1.0342 1.4483 1.2579
H -0.5507 3.5127 -0.9947
H -0.6024 3.8499 0.7960
H 1.3261 1.9089 -0.6613
H 1.0413 2.6999 2.3385
H 4.1322 1.0137 0.8343

O=[N+]([O-])c1coc(C2CC2)n1, C6H6N2O3:

Rotational constants (GHz): 2.793, 0.669, 0.563

17
C6H6N2O3
O 3.8222 1.0536 -1.3523
N 2.7258 1.4386 -0.9591
O 2.3782 2.5973 -0.8304
C 1.7797 0.4050 -0.6262
C 2.0024 -0.9236 -0.7065
O 0.8532 -1.5277 -0.3045
C 0.0035 -0.5051 -0.0056
C -1.3335 -0.8530 0.4640
C -2.4748 0.0622 0.0853
C -1.9765 0.0518 1.4900
N 0.5108 0.6725 -0.1814
H 2.8325 -1.5344 -1.0001
H -1.5247 -1.9125 0.5239
H -2.2147 0.9118 -0.5267
H -3.4218 -0.4071 -0.1297
H -2.5783 -0.4239 2.2480
H -1.3841 0.8945 1.8114

CP(C)[C@@H]1CCCC[C@H]1/N=N/c1cccnc1, C13H20N3P:

Rotational constants (GHz): 0.729, 0.231, 0.191

37
C13H20N3P
C 1.5169 -2.5950 2.3723
P 1.5333 -1.5667 0.8454
C 1.8302 0.0506 1.6742
C -0.2972 -1.4985 0.5092
C -0.8373 -2.9183 0.2976
C -2.3290 -2.9273 -0.0201
C -2.6337 -2.0669 -1.2377
C -2.1162 -0.6503 -1.0319
C -0.6187 -0.6505 -0.7261
N -0.2383 0.7411 -0.4840
N 0.4060 1.2325 -1.4295
C 0.7749 2.5969 -1.2307
C 0.5310 3.3307 -0.0722
C 0.9632 4.6452 -0.0415
C 1.6129 5.1687 -1.1583
N 1.8535 4.4735 -2.2709
C 1.4378 3.2054 -2.2909
H 2.4954 -2.5126 2.8450
H 1.3514 -3.6440 2.1366
H 0.7568 -2.2601 3.0818
H 1.9394 0.8536 0.9497
H 2.7663 -0.0314 2.2277
H 1.0296 0.3058 2.3709
H -0.7986 -1.0481 1.3756
H -0.6509 -3.5201 1.1863
H -0.2876 -3.3881 -0.5249
H -2.6658 -3.9521 -0.1822
H -2.8812 -2.5418 0.8420
H -3.7059 -2.0457 -1.4357
H -2.1545 -2.5033 -2.1186
H -2.2931 -0.0371 -1.9169
H -2.6409 -0.1783 -0.1966
H -0.0645 -1.0286 -1.5918
H 0.0204 2.8704 0.7606
H 0.8039 5.2641 0.8295
H 1.9577 6.1946 -1.1560
H 1.6328 2.6316 -3.1878

CN[C@@]1(C#N)C[C@@H](C)C[C@H]1C, C9H16N2:

Rotational constants (GHz): 1.427, 0.965, 0.794

27
C9H16N2
C -1.6661 1.2156 1.5907
N -0.3600 0.9268 1.0075
C -0.0981 -0.4807 0.7390
C -0.2480 -1.3030 1.9625
N -0.3572 -1.9098 2.9426
C -0.9803 -0.9990 -0.4040
C -0.3024 -0.5036 -1.7013
C -1.0492 0.6512 -2.3530
C 1.1299 -0.1109 -1.2802
C 1.3140 -0.6471 0.1394
C 2.4410 -0.0067 0.9279
H -1.6828 2.2600 1.8926
H -2.4480 1.0759 0.8474
H -1.9013 0.5952 2.4620
H 0.3575 1.2728 1.6305
H -2.0128 -0.6666 -0.3130
H -0.9854 -2.0882 -0.3613
H -0.2617 -1.3328 -2.4086
H -2.0544 0.3532 -2.6529
H -0.5233 1.0013 -3.2419
H -1.1286 1.4847 -1.6545
H 1.8875 -0.5048 -1.9569
H 1.2260 0.9758 -1.2690
H 1.4891 -1.7258 0.0906
H 2.4628 -0.3671 1.9573
H 2.3518 1.0800 0.9356
H 3.4002 -0.2465 0.4709

CN[C@@]1(C#N)C[C@H](C)C[C@H]1C, C9H16N2:

Rotational constants (GHz): 1.430, 0.881, 0.777

27
C9H16N2
C 2.7560 0.0409 -0.5561
N 1.6260 0.1067 0.3648
C 0.4319 0.7468 -0.1679
C 0.7073 2.1362 -0.6015
N 0.9616 3.2228 -0.9104
C -0.1845 -0.0920 -1.2903
C -0.8008 -1.2931 -0.5608
C -1.9833 -1.8837 -1.3112
C -1.1610 -0.7531 0.8436
C -0.6969 0.7107 0.8840
C -0.3225 1.2215 2.2630
H 2.9896 1.0013 -1.0290
H 2.5595 -0.6906 -1.3368
H 3.6298 -0.2949 -0.0035
H 1.9110 0.6025 1.1986
H -0.9670 0.5021 -1.7678
H 0.5310 -0.3709 -2.0612
H -0.0320 -2.0576 -0.4511
H -2.7791 -1.1438 -1.4134
H -2.3923 -2.7450 -0.7831
H -1.6966 -2.2084 -2.3118
H -0.6499 -1.3249 1.6171
H -2.2322 -0.8224 1.0370
H -1.4922 1.3451 0.4837
H -1.1975 1.2174 2.9116
H 0.0564 2.2436 2.2224
H 0.4275 0.5828 2.7302

Cc1cc(Sc2cccc3nccc([C@@H](O)OCC#N)c23)cnn1, C17H14N4O2S:

Rotational constants (GHz): 0.321, 0.209, 0.166

38
C17H14N4O2S
C -2.7422 -2.5681 1.5993
C -1.9971 -2.4954 0.3017
C -1.5570 -1.2674 -0.2032
C -0.8815 -1.2736 -1.4021
S -0.1661 0.1237 -2.1859
C -0.5958 1.4405 -1.0713
C -1.7957 2.0518 -1.3695
C -2.2903 3.1307 -0.6167
C -1.5581 3.5936 0.4382
C -0.3147 3.0058 0.7733
N 0.3132 3.5788 1.8395
C 1.4774 3.0940 2.1860
C 2.0990 2.0217 1.5221
C 1.4879 1.4113 0.4574
C 2.2073 0.2226 -0.1469
O 3.5418 0.1717 0.2840
O 1.4961 -0.9034 0.3231
C 2.0691 -2.1484 -0.0117
C 2.4708 -2.2251 -1.4285
N 2.8238 -2.2234 -2.5298
C 0.2105 1.9033 0.0259
C -0.7206 -2.5215 -2.0259
N -1.1469 -3.6584 -1.4984
N -1.7814 -3.6541 -0.3214
H -2.8031 -3.6014 1.9270
H -2.2481 -1.9708 2.3643
H -3.7538 -2.1810 1.4772
H -1.7245 -0.3556 0.3536
H -2.3632 1.6780 -2.2101
H -3.2352 3.5825 -0.8804
H -1.8855 4.4205 1.0509
H 1.9663 3.5605 3.0324
H 3.0644 1.6735 1.8527
H 2.1807 0.2445 -1.2362
H 4.0983 0.0033 -0.4787
H 1.3118 -2.9043 0.1869
H 2.9511 -2.3493 0.5966
H -0.2085 -2.6110 -2.9754